Proton affinities, computed (isolated molecules, 298.15 K, ±2 kJ/mol):

**CC(CCCN)C(F)(F)F**

{"ion_formed": "CC(CCC[NH3+])C(F)(F)F", "atom": "N", "proton_affinity_kj_per_mol": 925}

**CC(CCCN)C(N)=O**

{"ion_formed": "CC(CCC[NH3+])C(N)=O", "atom": "N", "proton_affinity_kj_per_mol": 997}
{"ion_formed": "CC(CCCN)C(N)=[OH+]", "atom": "O", "proton_affinity_kj_per_mol": 931}